Calculated positions (Å), relaxed molecules. Atoms in the order of the SMILES, hydrogens last

## COC(=O)/C=C(\C)Cl

15
COC(=O)/C=C(\C)Cl
C -0.478 -1.281 2.612
O -0.757 -0.178 1.744
C -0.134 -0.238 0.554
O 0.599 -1.146 0.242
C -0.495 0.949 -0.245
C -0.034 1.198 -1.476
C 0.903 0.398 -2.309
Cl -0.576 2.656 -2.249
H -1.029 -1.079 3.523
H 0.588 -1.345 2.811
H -0.811 -2.211 2.159
H -1.176 1.642 0.222
H 1.774 1.003 -2.559
H 1.211 -0.497 -1.781
H 0.414 0.130 -3.245

Double bonds: C3=O4, C5=C6

C5=C6 E: C3 and Cl8 on opposite sides

## C=CO[C@@H](S)/C=C/S(C)(=O)=O

21
C=CO[C@@H](S)/C=C/S(C)(=O)=O
C 0.237 -3.668 1.536
C -0.648 -2.678 1.449
O -0.513 -1.485 0.801
C 0.714 -1.226 0.177
S 0.951 -2.145 -1.384
C 0.829 0.236 -0.089
C -0.145 1.110 0.148
S 0.127 2.815 -0.164
C -0.994 3.168 -1.481
O 1.462 2.981 -0.660
O -0.315 3.540 0.989
H -0.037 -4.540 2.108
H 1.204 -3.664 1.059
H -1.619 -2.731 1.916
H 1.541 -1.550 0.815
H 0.152 -1.350 -2.104
H 1.767 0.577 -0.506
H -1.099 0.849 0.582
H -0.704 2.600 -2.361
H -0.906 4.236 -1.667
H -2.004 2.925 -1.162

Double bonds: C1=C2, C6=C7, S8=O10, S8=O11

C4 [C@@H]: H15, S5, C6 clockwise seen from O3
C6=C7 E: C4 and S8 on opposite sides

## C[C@@H](Cl)CCCc1ccccc1

27
C[C@@H](Cl)CCCc1ccccc1
C -1.790 -2.774 0.315
C -1.877 -1.264 0.351
Cl -3.580 -0.785 0.710
C -0.938 -0.657 1.376
C -0.987 0.862 1.494
C -0.719 1.603 0.182
C 0.600 1.236 -0.446
C 0.662 0.608 -1.688
C 1.884 0.245 -2.250
C 3.067 0.508 -1.571
C 3.021 1.140 -0.332
C 1.798 1.500 0.223
H -2.477 -3.189 -0.418
H -0.774 -3.070 0.051
H -2.031 -3.190 1.292
H -1.682 -0.854 -0.637
H -1.152 -1.105 2.349
H 0.073 -0.969 1.094
H -0.248 1.167 2.237
H -1.962 1.164 1.877
H -0.742 2.676 0.380
H -1.525 1.403 -0.527
H -0.256 0.407 -2.226
H 1.908 -0.240 -3.215
H 4.017 0.228 -2.004
H 3.936 1.356 0.200
H 1.774 1.994 1.185

Aromatic bonds: C7:C8, C7:C12, C8:C9, C9:C10, C10:C11, C11:C12

C2 [C@@H]: H16, Cl3, C4 clockwise seen from C1

## O=C(/C=C/O)CCF

15
O=C(/C=C/O)CCF
O -1.149 -1.264 1.094
C -0.363 -0.640 0.401
C 0.770 -1.324 -0.230
C 1.667 -0.701 -1.005
O 2.723 -1.275 -1.608
C -0.549 0.848 0.184
C -1.764 1.359 0.920
F -1.884 2.722 0.680
H 0.841 -2.386 -0.031
H 1.621 0.356 -1.223
H 2.739 -2.214 -1.396
H 0.341 1.382 0.526
H -0.651 1.053 -0.883
H -2.673 0.873 0.576
H -1.670 1.212 1.993

Double bonds: O1=C2, C3=C4

C3=C4 E: C2 and O5 on opposite sides

## CC(=O)CCC(=O)/C=C\Cl

19
CC(=O)CCC(=O)/C=C\Cl
C -0.314 -2.975 -0.992
C -0.546 -1.490 -0.994
O -0.383 -0.810 -1.982
C -1.018 -0.878 0.313
C -0.640 0.584 0.417
C 0.859 0.741 0.504
O 1.588 -0.234 0.539
C 1.500 2.077 0.552
C 0.981 3.308 0.554
Cl -0.681 3.740 0.505
H 0.577 -3.178 -0.397
H -0.169 -3.335 -2.005
H -1.147 -3.493 -0.518
H -0.614 -1.453 1.145
H -2.106 -0.989 0.340
H -1.096 1.055 1.289
H -0.995 1.134 -0.455
H 2.580 2.022 0.592
H 1.623 4.175 0.590

Double bonds: C2=O3, C6=O7, C8=C9

C8=C9 Z: C6 and Cl10 on the same side

## CC(C)(C)CC(=O)C(=O)Cc1ccco1

31
CC(C)(C)CC(=O)C(=O)Cc1ccco1
C -1.329 -0.677 0.512
C -0.297 -1.786 0.314
C 0.818 -1.637 1.346
C -0.975 -3.143 0.488
C 0.289 -1.748 -1.118
C 0.932 -0.435 -1.448
O 2.104 -0.184 -1.256
C 0.057 0.648 -2.107
O -0.930 0.336 -2.730
C 0.541 2.074 -1.941
C 0.385 2.488 -0.520
C 1.206 2.450 0.560
C 0.428 2.903 1.673
C -0.805 3.174 1.183
O -0.855 2.924 -0.153
H -2.100 -0.707 -0.258
H -0.868 0.313 0.498
H -1.811 -0.792 1.484
H 0.404 -1.707 2.352
H 1.566 -2.423 1.229
H 1.323 -0.675 1.254
H -0.264 -3.956 0.339
H -1.387 -3.233 1.494
H -1.789 -3.266 -0.226
H 1.052 -2.521 -1.208
H -0.511 -1.937 -1.834
H 1.594 2.120 -2.207
H -0.044 2.714 -2.597
H 2.232 2.127 0.555
H 0.745 3.013 2.695
H -1.711 3.543 1.624

Double bonds: C6=O7, C8=O9
Aromatic bonds: C11:C12, C11:O15, C12:C13, C13:C14, C14:O15